Calculated geometry (isolated molecules, Å, at the energy minimum):

21
C7H8N2O3S
H 0.807 -3.761 0.124
O -1.274 2.193 2.112
H -0.967 2.642 -2.674
N -0.011 -0.397 -1.618
C 0.552 -2.900 -0.492
C -0.334 1.074 0.270
C -0.703 2.090 -0.611
H -0.399 -3.047 -0.993
C -0.336 0.605 -2.437
H 1.341 -2.673 -1.198
H -1.000 3.041 -0.193
O -0.696 -1.867 1.549
S 0.405 -1.593 0.676
C -0.009 -0.156 -0.312
H -0.316 0.379 -3.494
N 0.588 0.983 2.535
H 1.242 0.275 2.237
C -0.694 1.864 -1.977
H 0.487 1.169 3.517
C -0.395 1.439 1.736
O 1.710 -1.362 1.245

Structure: CS(=O)(=O)c1ncccc1C(N)=O

20
C8H9NOS
C 0.736 -1.564 0.033
C 0.190 -2.955 0.171
C -1.941 1.543 1.074
C -1.222 1.695 -0.102
C -0.330 0.700 -0.501
C -0.224 -0.435 0.319
H -0.622 -3.098 -0.544
H -2.324 0.207 2.718
S 0.492 0.860 -2.062
H 2.655 1.690 -2.452
C 2.088 1.527 -1.539
H 0.981 -3.675 -0.013
C -1.770 0.375 1.804
H -2.631 2.302 1.411
H -0.232 -3.084 1.165
H 1.953 2.475 -1.026
O 1.889 -1.334 -0.257
H -1.343 2.571 -0.724
N -0.944 -0.604 1.432
H 2.598 0.805 -0.908

Structure: CSc1cccnc1C(C)=O

28
C13H13NS
H -0.381 -1.049 4.385
H -1.593 -2.359 -0.907
H -0.637 1.749 1.150
C -0.010 -0.140 -1.962
H 1.916 1.945 -0.105
H 2.360 0.301 -0.588
H 2.542 -1.104 1.254
C -0.133 0.927 1.641
H -0.619 -1.706 0.443
H 1.667 -2.010 3.379
C 1.161 -1.185 2.896
C 0.011 -0.647 3.462
C 1.659 -0.670 1.703
C -1.003 0.015 -2.923
C -1.509 1.281 -3.182
H -2.281 1.438 -3.920
C -0.633 0.414 2.833
H -1.525 0.842 3.268
H -1.364 -0.853 -3.457
C 0.469 1.005 -1.300
H -1.351 3.354 -2.634
C -0.610 -2.336 -0.443
C 1.541 0.932 -0.246
N -0.021 2.225 -1.553
C -0.987 2.349 -2.467
S 0.632 -1.757 -1.624
C 1.017 0.387 1.063
H -0.318 -3.347 -0.166

Structure: CSc1cccnc1Cc1ccccc1

17
C7H7NOS
H -1.799 1.746 1.412
H -2.559 -0.132 -1.728
H 2.917 0.646 1.040
H 2.735 0.810 2.806
H 1.355 -1.886 -1.905
N 1.003 -0.639 -0.317
O -3.280 1.418 0.097
C -0.650 -1.115 -1.999
C -1.557 -0.290 -1.353
C -1.179 0.362 -0.186
C 0.612 -1.253 -1.438
H 2.345 -0.732 2.000
C 2.336 0.349 1.906
C 0.127 0.153 0.298
C -2.151 1.242 0.499
S 0.651 0.957 1.775
H -0.907 -1.638 -2.907

Structure: CSc1ncccc1C=O

24
C12H11N
H 3.387 -1.990 2.538
H 0.927 2.424 -1.026
C -0.683 -0.135 -0.420
H 3.838 -0.441 0.661
H -3.714 0.783 -2.547
N -1.567 -1.086 -0.763
H -0.445 3.258 -0.312
C -2.616 -0.745 -1.508
C 2.571 -1.609 1.940
H 1.061 -2.688 3.021
C 0.088 2.309 -0.339
C -2.849 0.552 -1.943
H 0.499 2.113 0.649
C -1.953 1.536 -1.558
C 1.772 -0.238 0.128
C 1.263 -2.001 2.211
C -0.843 1.214 -0.781
C 0.215 -1.516 1.440
C 2.823 -0.734 0.891
H -0.800 -1.833 1.628
H 1.981 0.426 -0.699
C 0.457 -0.618 0.398
H -3.297 -1.546 -1.763
H -2.116 2.566 -1.847

Structure: Cc1cccnc1-c1ccccc1